**Calculated geometry (gas phase, Å, at the energy minimum)**

17
C6H10O
H -0.2753 -0.5192 1.5563
H 0.5597 -2.2875 0.5480
C 0.1186 1.7735 0.2650
H 1.8050 0.5930 -0.3518
C 0.0808 -0.2419 -1.2636
C -1.2763 -0.6993 -0.9644
C 0.7446 -0.4581 1.1669
O 1.2639 -1.7567 0.9250
H -3.3583 -1.4314 -0.4448
H 0.6762 -1.0975 -1.5831
H 1.3712 -0.0141 1.9394
H 0.0488 0.4541 -2.1031
H 0.1999 2.4673 -0.5708
H 0.5982 2.2314 1.1301
H -0.9396 1.6427 0.4941
C 0.7626 0.4350 -0.0662
C -2.3801 -1.0911 -0.6769
SMILES: C#CC[C@@H](C)CO